Computed vibrations of CC(C)[C@H](O)/C=C/c1cccs1, C10H14OS (isolated molecules, harmonic)

Frequencies (harmonic, cm-1): 27, 52, 60, 98, 104, 222, 229, 247, 254, 294, 306, 322, 337, 383, 449, 488, 539, 588, 600, 631, 701, 709, 764, 820, 839, 869, 874, 915, 934, 963, 979, 986, 1040, 1060, 1069, 1099, 1136, 1171, 1211, 1227, 1240, 1268, 1287, 1322, 1342, 1366, 1381, 1391, 1406, 1416, 1432, 1477, 1497, 1501, 1511, 1521, 1564, 1697, 2990, 3031, 3035, 3038, 3103, 3106, 3114, 3131, 3141, 3151, 3208, 3226, 3255, 3834
Zero-point energy: 5.925 eV
Entropy at 298.15 K (vibrations below 60 cm^-1 counted as 60): 474.2 J/(mol K)
Rotational constants (GHz): 1.752, 0.357, 0.352